Binding of pairs of molecules (calculated, gas phase, best geometry found, against the relaxed molecules far apart, ±0.1 kcal/mol)

pair	binding energy (kcal/mol)
F[C@@H]1CSCS1 with Fc1ccccc1	5.2
CCC[SiH3] with Br	1.8
[F-] with Fc1ccccc1	18.5
COCCO[SiH3] with CN(C)C	1.7
CC(=O)OCP with CBr	4.2
C=CC[C@@H](N)[SiH3] with C#N	5.1
C[SiH2][SiH3] with N	2.7
C[C@@H](C=O)CN with CC	0.8
F/C=C/S with CNC	6.4
C=CN with CCO	5.3
CC(=O)SCCl with CC#N	6.4
CC(C)CCN with COC=O	4.1

23
F[C@@H]1CSCS1 and Fc1ccccc1, binding energy 5.2 kcal/mol
F 2.754 -3.231 0.875
C 2.284 -1.930 0.920
C 0.920 -1.906 1.574
S -0.272 -2.511 0.366
C 0.374 -1.498 -0.974
S 2.158 -1.218 -0.721
H 3.017 -1.348 1.478
H 0.904 -2.577 2.431
H 0.678 -0.894 1.894
H -0.123 -0.532 -1.019
H 0.224 -2.039 -1.904
F -0.288 1.299 2.132
C -0.686 1.475 0.857
C -1.928 0.997 0.479
C -2.329 1.181 -0.840
C -1.493 1.824 -1.747
C -0.247 2.288 -1.336
C 0.169 2.115 -0.021
H -2.551 0.492 1.201
H -3.294 0.814 -1.157
H -1.810 1.962 -2.771
H 0.407 2.782 -2.040
H 1.134 2.456 0.323

16
CCC[SiH3] and Br, binding energy 1.8 kcal/mol
C 0.799 0.523 -2.093
C 0.099 0.391 -0.748
C 0.175 -1.033 -0.190
Si -0.673 -1.232 1.461
H 1.855 0.265 -2.005
H 0.730 1.538 -2.481
H 0.353 -0.150 -2.827
H -0.948 0.687 -0.851
H 0.543 1.091 -0.037
H -0.275 -1.733 -0.899
H 1.221 -1.336 -0.085
H -2.101 -0.867 1.361
H -0.052 -0.330 2.462
H -0.562 -2.613 1.970
Br -0.680 3.091 2.359
H -0.484 1.708 2.602

13
[F-] and Fc1ccccc1, binding energy 18.5 kcal/mol
F -3.278 -0.762 -1.847
F 0.950 -1.326 2.363
C 0.609 -0.624 1.248
C -0.578 -0.919 0.606
C -0.939 -0.206 -0.539
C -0.072 0.790 -0.994
C 1.119 1.072 -0.333
C 1.477 0.359 0.809
H -1.218 -1.699 0.994
H -1.901 -0.433 -1.075
H -0.341 1.350 -1.880
H 1.779 1.848 -0.700
H 2.394 0.551 1.348